Proton affinities of O=c1ccoc(B(O)O)c1 (calculated, isolated molecules, 298.15 K, ±2 kJ/mol):

| ion formed | atom | proton affinity (kJ/mol) |
| --- | --- | --- |
| O=c1ccoc(B(O)[OH2+])c1 | O | 725.7 |